Computed bonds broken and formed (isolated molecules, 298.15 K, bond dissociation enthalpies in kJ/mol, ±2 kJ/mol):

COC=CCC(N)=O + CCl → CC=COC + NC(=O)CCl
Broken: C-C in COC=CCC(N)=O 413.3, C-Cl in CCl 349.7
Formed: C-C in CC=COC 425.4, C-Cl in NC(=O)CCl 335.7
ΔH = 763.0 - 761.1 = 1.9 kJ/mol

COC=CCS(C)(=O)=O + S → CS(=O)(=O)CC=CS + CO
Broken: C-O in COC=CCS(C)(=O)=O 425.8, S-H in S 380.5
Formed: C-S in CS(=O)(=O)CC=CS 367.0, O-H in CO 438.1
ΔH = 806.3 - 805.1 = 1.2 kJ/mol